Calculated conformers (gas phase, atoms numbered as in the SMILES, hydrogens last, ±0.1 kcal/mol)

**COC(=O)[C@H]1C[C@H]1OC**

conformer	shape	energy above the lowest (kcal/mol)
1	C1-O2-C3-O4 0°; O2-C3-C5-C6 167°; C6-C7-O8-C9 151°	0.00
2	C1-O2-C3-O4 -1°; O2-C3-C5-C6 176°; C6-C7-O8-C9 -77°	0.69
3	C1-O2-C3-O4 3°; O2-C3-C5-C6 -9°; C6-C7-O8-C9 153°	0.75

**COC(=O)[C@H]1C[C@@H]1OC**

conformer	shape	energy above the lowest (kcal/mol)
1	C1-O2-C3-O4 0°; O2-C3-C5-C6 152°; C6-C7-O8-C9 -154°	0.00
2	C1-O2-C3-O4 0°; O2-C3-C5-C6 149°; C6-C7-O8-C9 83°	0.75
3	C1-O2-C3-O4 0°; O2-C3-C5-C6 -30°; C6-C7-O8-C9 -153°	1.15